Enthalpies of isomers (calculated, gas phase, 298.15 K)

C16H20N2O2S (±0.9 kcal/mol):

isomer: relative enthalpy (kcal/mol)
- NC[C@@]1(Sc2ccc3ccccc3c2)CC[C@H](NO)OC1: 0.0
- O=[N+]([O-])c1cccc(/N=C/[C@@H]2CCC[C@@H]3CCSC[C@H]32)c1: 24.0

C9H15NO3 (±0.2 kcal/mol):

- C=CO[C@@H](/C=C\CC(=O)O)N(C)C: 0.0
- C=CO[C@@H](/C=C/CC(=O)O)N(C)C: 0.2

C6H9FN4O2S (±0.6 kcal/mol):

- CN(CSCF)c1cn(C(=O)O)nn1: 0.0
- CS(=O)(=O)C[C@@H](N)c1ncc(F)nn1: 11.7

C10H13N5OS (±0.7 kcal/mol):

- CNc1ncnc(CSc2c[nH]cc2OC)n1: 0.0
- NCc1cc(NO)c(NCc2cnsc2)cn1: 37.5